# Calculated electron affinities of radicals (isolated molecules, 298.15 K, ±0.02 eV)

radical	anion	electron affinity (eV)
[CH2]S(=O)c1c[nH]c2ccccc12	[CH2-]S(=O)c1c[nH]c2ccccc12	1.906
[CH2]S(=O)(=O)c1c[nH]c2ccccc12	[CH2-]S(=O)(=O)c1c[nH]c2ccccc12	2.204
CC1=C[N]c2ccccc21	Cc1c[n-]c2ccccc12	2.285
FC1=C[N]c2ccccc21	Fc1c[n-]c2ccccc12	2.444
CSC1=C[N]c2ccccc21	CSc1c[n-]c2ccccc12	2.446
Cc1ccc(C2=C[N]c3ccccc32)cc1	Cc1ccc(-c2c[n-]c3ccccc23)cc1	2.485
Fc1ccc(C2=C[N]c3ccccc32)cc1	Fc1ccc(-c2c[n-]c3ccccc23)cc1	2.622
Clc1ccc(C2=C[N]c3ccccc32)cc1	Clc1ccc(-c2c[n-]c3ccccc23)cc1	2.703
FC(F)(F)OC1=C[N]c2ccccc21	FC(F)(F)Oc1c[n-]c2ccccc12	2.736
ClCC1=C[N]c2ccccc21	ClCc1c[n-]c2ccccc12	2.786
FC(F)C1=C[N]c2ccccc21	FC(F)c1c[n-]c2ccccc12	2.960
N#Cc1ccc(C2=C[N]c3ccccc32)cc1	N#Cc1ccc(-c2c[n-]c3ccccc23)cc1	3.018
CS(=O)C1=C[N]c2ccccc21	CS(=O)c1c[n-]c2ccccc12	3.047
CS(=O)(=O)C1=C[N]c2ccccc21	CS(=O)(=O)c1c[n-]c2ccccc12	3.413